Bond strengths (computed, isolated molecules, 298.15 K, ±0.5 kcal/mol)

**C#CCC1CCC1=O**

bond	radicals formed	bond dissociation enthalpy (kcal/mol)
C-C	C#C[CH2] + O=C1[CH]CC1	72.3
C-H	C#C[CH]C1CCC1=O + hydrogen atom, [H]	88.4
C-H	C#CC[C]1CCC1=O + hydrogen atom, [H]	90.8
C-H	C#CCC1C[CH]C1=O + hydrogen atom, [H]	93.5
C-H	C#CCC1[CH]CC1=O + hydrogen atom, [H]	101.4
C-C	[C]#C + [CH2]C1CCC1=O	124.0
C-H	[C]#CCC1CCC1=O + hydrogen atom, [H]	133.3

**C=C(C)C1CCC1=O**

bond	radicals formed	bond dissociation enthalpy (kcal/mol)
C-H	C=C(C)[C]1CCC1=O + hydrogen atom, [H]	79.8
C-H	[CH2]C(=C)C1CCC1=O + hydrogen atom, [H]	88.7
C-C	C=[C]C + O=C1[CH]CC1	91.9
C-H	C=C(C)C1C[CH]C1=O + hydrogen atom, [H]	93.5
C-C	C=[C]C1CCC1=O + methyl radical, [CH3]	98.1
C-H	C=C(C)C1[CH]CC1=O + hydrogen atom, [H]	101.5
C-H	[CH]=C(C)C1CCC1=O + hydrogen atom, [H]	112.0

**C=CC1CCC1=O**

bond	radicals formed	bond dissociation enthalpy (kcal/mol)
C-H	C=C[C]1CCC1=O + hydrogen atom, [H]	79.2
C-H	C=CC1C[CH]C1=O + hydrogen atom, [H]	93.6
C-C	vinyl radical, [CH]=C + O=C1[CH]CC1	93.8
C-H	C=CC1[CH]CC1=O + hydrogen atom, [H]	101.4
C-H	C=[C]C1CCC1=O + hydrogen atom, [H]	106.5
C-H	[CH]=CC1CCC1=O + hydrogen atom, [H]	111.4